# Electron affinities of radicals, calculated (gas phase, 298.15 K, ±3 kJ/mol)

| radical | anion | electron affinity (kJ/mol) |
| --- | --- | --- |
| [CH2]C(=O)Oc1cccc(Br)c1 | [CH2-]C(=O)Oc1cccc(Br)c1 | 231 |
| N#C[C](O)C=CC(=O)Cc1ccccc1 | N#C[C-](O)C=CC(=O)Cc1ccccc1 | 259 |
| N#CC(O)C=CC(=O)[CH]c1ccccc1 | N#CC(O)C=CC(=O)[CH-]c1ccccc1 | 295 |
| N#CC([O])C=CC(=O)Cc1ccccc1 | N#CC([O-])C=CC(=O)Cc1ccccc1 | 325 |